# Conformers of C=CCCC(=O)[C@H](O)C#CC, calculated (gas phase, atoms numbered as in the SMILES, hydrogens last, machine-learned potential, ±0.1 kcal/mol)

conformer,shape,relative energy (kcal/mol)
1,C1-C2-C3-C4 119°; C2-C3-C4-C5 67°; C3-C4-C5-O6 29°; C4-C5-C7-O8 -168°; C5-C7-O8-H20 -14°; hydrogen bond O8-H···O6 2.01 Å,0.00
2,C1-C2-C3-C4 1°; C2-C3-C4-C5 75°; C3-C4-C5-O6 20°; C4-C5-C7-O8 -169°; C5-C7-O8-H20 -11°; hydrogen bond O8-H···O6 1.99 Å,0.04
3,C1-C2-C3-C4 -114°; C2-C3-C4-C5 69°; C3-C4-C5-O6 39°; C4-C5-C7-O8 -170°; C5-C7-O8-H20 -13°; hydrogen bond O8-H···O6 2.01 Å,0.17
4,C1-C2-C3-C4 -117°; C2-C3-C4-C5 -177°; C3-C4-C5-O6 6°; C4-C5-C7-O8 -173°; C5-C7-O8-H20 -10°; hydrogen bond O8-H···O6 1.99 Å,0.26
5,C1-C2-C3-C4 -123°; C2-C3-C4-C5 60°; C3-C4-C5-O6 -130°; C4-C5-C7-O8 177°; C5-C7-O8-H20 1°; hydrogen bond O8-H···O6 1.97 Å,0.40